Bond strengths, calculated (gas phase, 298.15 K, machine-learned potential, ±0.4 kcal/mol)

C#CCCC=C=CC

bond: radicals formed | bond dissociation enthalpy (kcal/mol)
C-C: [C]#C + [CH2]CC=C=CC | 125.2
C-C: C#C[CH2] + [CH2]C=C=CC | 65.8
C-C: C#CC[CH2] + [CH]=C=CC | 79.6
C-C: [CH]=C=CCCC#C + [CH3] (methyl radical) | 79.4
C-H: [C]#CCCC=C=CC + [H] (hydrogen atom) | 133.2
C-H: C#C[CH]CC=C=CC + [H] (hydrogen atom) | 89.3
C-H: C#CC[CH]C=C=CC + [H] (hydrogen atom) | 87.1
C-H: C#CCC[C]=C=CC + [H] (hydrogen atom) | 87.7
C-H: C#CCCC=C=[C]C + [H] (hydrogen atom) | 86.9
C-H: C#CCCC=C=C[CH2] + [H] (hydrogen atom) | 88.4

C#CCCO[SiH3]

C-C: [C]#C + [CH2]CO[SiH3] | 125.9
C-C: C#C[CH2] + [CH2]O[SiH3] | 76.7
C-O: C#CC[CH2] + [O][SiH3] | 97.3
O-Si: C#CCC[O] + [SiH3] | 112.1
C-H: [C]#CCCO[SiH3] + [H] (hydrogen atom) | 133.4
C-H: C#C[CH]CO[SiH3] + [H] (hydrogen atom) | 90.6
C-H: C#CC[CH]O[SiH3] + [H] (hydrogen atom) | 96.5
Si-H: C#CCCO[SiH2] + [H] (hydrogen atom) | 92.8

ONc1ccco1

N-O: [OH] (hydroxyl radical) + [NH]c1ccco1 | 37.5
C-N: [NH]O + [c]1ccco1 | 90.9
O-H: [O]Nc1ccco1 + [H] (hydrogen atom) | 73.3
N-H: O[N]c1ccco1 + [H] (hydrogen atom) | 70.7
C-H: ONc1[c]cco1 + [H] (hydrogen atom) | 120.3
C-H: ONc1c[c]co1 + [H] (hydrogen atom) | 119.7
C-H: ONc1cc[c]o1 + [H] (hydrogen atom) | 119.8

CSc1nc(F)c[nH]1

C-S: [CH3] (methyl radical) + Fc1c[nH]c([S])n1 | 63.1
C-S: C[S] + Fc1c[nH][c]n1 | 92.4
C-F: CSc1n[c]c[nH]1 + [F] (fluorine atom) | 129.4
C-H: [CH2]Sc1nc(F)c[nH]1 + [H] (hydrogen atom) | 95.7
C-H: CSc1nc(F)[c][nH]1 + [H] (hydrogen atom) | 118.4
N-H: CSC1=NC(F)=C[N]1 + [H] (hydrogen atom) | 82.9

O=CC1([N+](=O)[O-])CC1

C-C: [CH]=O (formyl radical) + O=[N+]([O-])[C]1CC1 | 95.9
C-H: O=[C]C1([N+](=O)[O-])CC1 + [H] (hydrogen atom) | 92.1
C-H: O=CC1([N+](=O)[O-])[CH]C1 + [H] (hydrogen atom) | 111.6
C-N: O=C[C]1CC1 + O=[N+][O-] | 64.6

Sc1ccnnc1

C-S: [SH] (sulfanyl radical) + [c]1ccnnc1 | 86.8
S-H: [S]c1ccnnc1 + [H] (hydrogen atom) | 84.2
C-H: Sc1[c]cnnc1 + [H] (hydrogen atom) | 111.7
C-H: Sc1c[c]nnc1 + [H] (hydrogen atom) | 109.0
C-H: Sc1[c]nncc1 + [H] (hydrogen atom) | 108.3

FC(F)(F)CCCl

C-F: [F] (fluorine atom) + F[C](F)CCCl | 127.3
C-C: F[C](F)F + [CH2]CCl | 99.4
C-C: [CH2]C(F)(F)F + [CH2]Cl | 90.3
C-Cl: [CH2]CC(F)(F)F + [Cl] (chlorine atom) | 83.7
C-H: FC(F)(F)[CH]CCl + [H] (hydrogen atom) | 102.7
C-H: FC(F)(F)C[CH]Cl + [H] (hydrogen atom) | 98.1

[N-]=[N+]=CC=CCS

C-C: [CH]=[N+]=[N-] + [CH]=CCS | 102.9
C-C: [CH]=CC=[N+]=[N-] + [CH2]S | 96.2
C-S: [CH2]C=CC=[N+]=[N-] + [SH] (sulfanyl radical) | 53.7
C-H: [N-]=[N+]=[C]C=CCS + [H] (hydrogen atom) | 92.3
C-H: [N-]=[N+]=C[C]=CCS + [H] (hydrogen atom) | 91.4
C-H: [N-]=[N+]=CC=[C]CS + [H] (hydrogen atom) | 109.3
C-H: [N-]=[N+]=CC=C[CH]S + [H] (hydrogen atom) | 76.7
S-H: [N-]=[N+]=CC=CC[S] + [H] (hydrogen atom) | 87.3